## Bond dissociation enthalpies (calculated, gas phase, 298.15 K, machine-learned potential, ±2 kJ/mol)

### COC(=O)c1cc(O)cc(S(C)(=O)=O)c1

bond	radicals formed	bond dissociation enthalpy (kJ/mol)
C-O	methyl radical ([CH3]) + CS(=O)(=O)c1cc(O)cc(C([O])=O)c1	372.7
C-O	methoxy radical (C[O]) + CS(=O)(=O)c1cc(O)cc([C]=O)c1	425.6
C-C	CO[C]=O + CS(=O)(=O)c1c[c]cc(O)c1	449.4
C-O	COC(=O)c1c[c]cc(S(C)(=O)=O)c1 + hydroxyl radical ([OH])	469.3
C-S	COC(=O)c1c[c]cc(O)c1 + C[S](=O)=O	344.3
C-S	COC(=O)c1cc(O)cc([S](=O)=O)c1 + methyl radical ([CH3])	301.4
C-H	[CH2]OC(=O)c1cc(O)cc(S(C)(=O)=O)c1 + hydrogen atom ([H])	417.0
C-H	COC(=O)c1[c]c(O)cc(S(C)(=O)=O)c1 + hydrogen atom ([H])	482.4
O-H	COC(=O)c1cc([O])cc(S(C)(=O)=O)c1 + hydrogen atom ([H])	381.2
C-H	COC(=O)c1cc(O)[c]c(S(C)(=O)=O)c1 + hydrogen atom ([H])	483.5
C-H	[CH2]S(=O)(=O)c1cc(O)cc(C(=O)OC)c1 + hydrogen atom ([H])	436.8
C-H	COC(=O)c1[c]c(S(C)(=O)=O)cc(O)c1 + hydrogen atom ([H])	486.8

### COP(=O)(CC(=O)CS)OC

bond	radicals formed	bond dissociation enthalpy (kJ/mol)
C-O	methyl radical ([CH3]) + COP([O])(=O)CC(=O)CS	386.4
O-P	methoxy radical (C[O]) + CO[P](=O)CC(=O)CS	461.5
C-P	CO[P](=O)OC + [CH2]C(=O)CS	365.3
C-C	[CH2]P(=O)(OC)OC + O=[C]CS	359.6
C-C	COP(=O)(C[C]=O)OC + [CH2]S	336.3
C-S	[CH2]C(=O)CP(=O)(OC)OC + sulfanyl radical ([SH])	289.3
C-H	[CH2]OP(=O)(CC(=O)CS)OC + hydrogen atom ([H])	417.7
C-H	COP(=O)([CH]C(=O)CS)OC + hydrogen atom ([H])	404.6
C-H	COP(=O)(CC(=O)[CH]S)OC + hydrogen atom ([H])	347.3
S-H	COP(=O)(CC(=O)C[S])OC + hydrogen atom ([H])	365.4

### C=CC(=O)CC=O

bond	radicals formed	bond dissociation enthalpy (kJ/mol)
C-C	vinyl radical ([CH]=C) + O=[C]CC=O	402.2
C-C	C=C[C]=O + [CH2]C=O	314.6
C-C	[CH2]C(=O)C=C + formyl radical ([CH]=O)	320.7
C-H	[CH]=CC(=O)CC=O + hydrogen atom ([H])	464.4
C-H	C=[C]C(=O)CC=O + hydrogen atom ([H])	453.4
C-H	C=CC(=O)[CH]C=O + hydrogen atom ([H])	375.7
C-H	C=CC(=O)C[C]=O + hydrogen atom ([H])	375.8

### NCN1CCC(C(F)(F)F)CC1=O

bond	radicals formed	bond dissociation enthalpy (kJ/mol)
C-N	amino radical ([NH2]) + [CH2]N1CCC(C(F)(F)F)CC1=O	345.6
C-N	[CH2]N + O=C1CC(C(F)(F)F)CC[N]1	376.9
C-C	NCN1CC[CH]CC1=O + F[C](F)F	416.2
C-F	NCN1CCC([C](F)F)CC1=O + fluorine atom ([F])	533.9
N-H	[NH]CN1CCC(C(F)(F)F)CC1=O + hydrogen atom ([H])	424.5
C-H	N[CH]N1CCC(C(F)(F)F)CC1=O + hydrogen atom ([H])	393.6
C-H	NCN1[CH]CC(C(F)(F)F)CC1=O + hydrogen atom ([H])	378.4
C-H	NCN1C[CH]C(C(F)(F)F)CC1=O + hydrogen atom ([H])	420.3
C-H	NCN1CC[C](C(F)(F)F)CC1=O + hydrogen atom ([H])	418.0
C-H	NCN1CCC(C(F)(F)F)[CH]C1=O + hydrogen atom ([H])	398.3

### CCC(C#N)c1ccco1

bond	radicals formed	bond dissociation enthalpy (kJ/mol)
C-C	methyl radical ([CH3]) + [CH2]C(C#N)c1ccco1	388.2
C-C	ethyl radical ([CH2]C) + N#C[CH]c1ccco1	287.3
C-C	CC[CH]c1ccco1 + [C]#N	435.3
C-C	CC[CH]C#N + [c]1ccco1	428.4
C-H	[CH2]CC(C#N)c1ccco1 + hydrogen atom ([H])	427.9
C-H	C[CH]C(C#N)c1ccco1 + hydrogen atom ([H])	422.0
C-H	CC[C](C#N)c1ccco1 + hydrogen atom ([H])	327.7
C-H	CCC(C#N)c1[c]cco1 + hydrogen atom ([H])	506.5
C-H	CCC(C#N)c1c[c]co1 + hydrogen atom ([H])	502.7
C-H	CCC(C#N)c1cc[c]o1 + hydrogen atom ([H])	502.8

### NC(=O)c1cnns1

bond	radicals formed	bond dissociation enthalpy (kJ/mol)
C-N	amino radical ([NH2]) + O=[C]c1cnns1	415.2
C-C	N[C]=O + [c]1cnns1	434.2
N-H	[NH]C(=O)c1cnns1 + hydrogen atom ([H])	467.0
C-H	NC(=O)c1[c]nns1 + hydrogen atom ([H])	482.4

### CC(C)C1CCCC(CN)C1

bond	radicals formed	bond dissociation enthalpy (kJ/mol)
C-C	methyl radical ([CH3]) + C[CH]C1CCCC(CN)C1	364.1
C-C	isopropyl radical (C[CH]C) + NCC1C[CH]CCC1	357.5
C-C	CC(C)C1C[CH]CCC1 + [CH2]N	340.4
C-N	[CH2]C1CCCC(C(C)C)C1 + amino radical ([NH2])	357.7
C-H	[CH2]C(C)C1CCCC(CN)C1 + hydrogen atom ([H])	423.4
C-H	C[C](C)C1CCCC(CN)C1 + hydrogen atom ([H])	403.0
C-H	CC(C)[C]1CCCC(CN)C1 + hydrogen atom ([H])	405.2
C-H	CC(C)C1[CH]CCC(CN)C1 + hydrogen atom ([H])	413.2
C-H	CC(C)C1C[CH]CC(CN)C1 + hydrogen atom ([H])	413.1
C-H	CC(C)C1CC[CH]C(CN)C1 + hydrogen atom ([H])	414.9
C-H	CC(C)C1CCC[C](CN)C1 + hydrogen atom ([H])	407.5
C-H	CC(C)C1CCCC([CH]N)C1 + hydrogen atom ([H])	385.6
N-H	CC(C)C1CCCC(C[NH])C1 + hydrogen atom ([H])	414.5
C-H	CC(C)C1[CH]C(CN)CCC1 + hydrogen atom ([H])	412.1

### C=C(C)COS(=O)(=O)O

bond	radicals formed	bond dissociation enthalpy (kJ/mol)
C-C	C=[C]COS(=O)(=O)O + methyl radical ([CH3])	429.5
C-C	C=[C]C + [CH2]OS(=O)(=O)O	423.6
C-O	[CH2]C(=C)C + [O]S(=O)(=O)O	325.5
O-S	C=C(C)C[O] + O=[S](=O)O	358.1
O-S	C=C(C)CO[S](=O)=O + hydroxyl radical ([OH])	390.7
C-H	[CH]=C(C)COS(=O)(=O)O + hydrogen atom ([H])	470.7
C-H	[CH2]C(=C)COS(=O)(=O)O + hydrogen atom ([H])	376.8
C-H	C=C(C)[CH]OS(=O)(=O)O + hydrogen atom ([H])	367.5
O-H	C=C(C)COS([O])(=O)=O + hydrogen atom ([H])	458.8